Electron affinities of radicals (calculated, gas phase, 298.15 K, ±0.6 kcal/mol):

radical: anion | electron affinity (kcal/mol)
Cc1nnoc1C(=O)c1cccc2c1N=N[N]2: Cc1nnoc1C(=O)c1cccc2[n-]nnc12 | 98.5